Reaction energies, calculated (gas phase, 298.15 K, ±0.6 kcal/mol)

| reaction | type | heat of reaction (kcal/mol) |
| --- | --- | --- |
| C#CCNCOC + C ⇌ C#CC + CNCOC | exchange of groups with methane | 1.6 |
| C#CCNCOC + [H][H] ⇌ C=CCNCOC | hydrogenation of the C#C bond to C=C | -41.9 |
| C#CCNCOC(C)=O + ClCl ⇌ C#CCNC(Cl)OC(C)=O + Cl | chlorination of a saturated carbon | -29.5 |
| C#CCNCOC(C)=O + ClCl ⇌ C#CCNCOC(=O)CCl + Cl | chlorination of a saturated carbon | -23.4 |
| C#CCNCS + C ⇌ C#CC + CNCS | exchange of groups with methane | 1.7 |
| C#CCNCS + ClCl ⇌ C#CCNC(S)Cl + Cl | chlorination of a saturated carbon | -30.4 |
| C#CCNCS(C)(=O)=O + ClCl ⇌ C#CC(Cl)NCS(C)(=O)=O + Cl | chlorination of a saturated carbon | -30.0 |
| C#CCNCS(C)(=O)=O + C ⇌ C#CC + CNCS(C)(=O)=O | exchange of groups with methane | 2.1 |
| C#CCNCSC + ClCl ⇌ C#CCNC(Cl)SC + Cl | chlorination of a saturated carbon | -31.4 |
| C#CCNCSC + OO ⇌ C#CCNCS(C)=O + O | oxidation of the sulfur atom with hydrogen peroxide | -51.9 |
| C#CCNCc1ccccc1 + ClCl ⇌ C#CCNCc1cccc(Cl)c1 + Cl | chlorination of the aromatic ring | -29.6 |
| C#CCNCc1ccccc1 + ClCl ⇌ C#CC(Cl)NCc1ccccc1 + Cl | chlorination of a saturated carbon | -31.6 |